## Bonds broken and formed, calculated (gas phase, 298.15 K, bond dissociation enthalpies in kJ/mol, ±2 kJ/mol)

CC(=O)Oc1cc[nH]n1 + hydrogen chloride (Cl) -> CC(=O)Oc1cc(Cl)[nH]n1 + hydrogen ([H][H]); broken C-H in CC(=O)Oc1cc[nH]n1 500, Cl-H in hydrogen chloride (Cl) 431; formed C-Cl in CC(=O)Oc1cc(Cl)[nH]n1 420, H-H in hydrogen ([H][H]) 435; ΔH 931 - 855 = 76 kJ/mol

CC(C)c1ncccc1S + ammonia (N) -> NS + 2-isopropylpyridine (CC(C)c1ccccn1); broken S-C in CC(C)c1ncccc1S 364, N-H in ammonia (N) 449; formed S-N in NS 279, C-H in 2-isopropylpyridine (CC(C)c1ccccn1) 472; ΔH 813 - 751 = 62 kJ/mol

CC(=O)C=CC#N + methane (C) -> CC=CC#N + acetaldehyde (CC=O); broken C-C in CC(=O)C=CC#N 405, C-H in methane (C) 438; formed C-C in CC=CC#N 443, C-H in acetaldehyde (CC=O) 373; ΔH 843 - 816 = 27 kJ/mol

COCOCSC + chloromethane (CCl) -> methane (C) + COC(Cl)OCSC; broken H-C in COCOCSC 414, C-Cl in chloromethane (CCl) 350; formed H-C in methane (C) 438, C-Cl in COC(Cl)OCSC 365; ΔH 764 - 803 = -39 kJ/mol